## Electron affinities of radicals, computed (isolated molecules, 298.15 K, ±1.9 kJ/mol)

radical: anion; electron affinity (kJ/mol)
C[N]C(=O)CCC#N: C[N-]C(=O)CCC#N; 300.7
CNC(=O)[CH]CC#N: CNC(=O)[CH-]CC#N; 193.2
CNC(=O)C[CH]C#N: CNC(=O)C[CH-]C#N; 192.9